Conformers (calculated, isolated molecules, atoms numbered as in the SMILES, hydrogens last, from a machine-learned potential, ±0.1 kcal/mol):

**OC[C@@H](CCCCN1COC[C@H]2CCCCS[C@@H]2C1)c1c[nH]nn1**

| conformer | shape | relative energy (kcal/mol) |
| --- | --- | --- |
| 1 | H25-O1-C2-C3 63°; O1-C2-C3-C4 165°; C2-C3-C4-C5 59°; C3-C4-C5-C6 175°; C4-C5-C6-C7 56°; hydrogen bond O1-H···N24 2.07 Å | 0.00 |
| 2 | H25-O1-C2-C3 178°; O1-C2-C3-C4 -62°; C2-C3-C4-C5 179°; C3-C4-C5-C6 60°; C4-C5-C6-C7 178° | 0.21 |
| 3 | H25-O1-C2-C3 48°; O1-C2-C3-C4 168°; C2-C3-C4-C5 -163°; C3-C4-C5-C6 -174°; C4-C5-C6-C7 -62°; hydrogen bond O1-H···N24 2.04 Å | 1.24 |
| 4 | H25-O1-C2-C3 56°; O1-C2-C3-C4 170°; C2-C3-C4-C5 -56°; C3-C4-C5-C6 99°; C4-C5-C6-C7 -169°; hydrogen bond O1-H···N24 2.00 Å | 1.73 |
| 5 | H25-O1-C2-C3 -58°; O1-C2-C3-C4 174°; C2-C3-C4-C5 56°; C3-C4-C5-C6 67°; C4-C5-C6-C7 -180° | 2.43 |

**OC[C@@H](CCCCN1COC[C@H]2CCCCS[C@H]2C1)c1c[nH]nn1**

| conformer | shape | relative energy (kcal/mol) |
| --- | --- | --- |
| 1 | H25-O1-C2-C3 -75°; O1-C2-C3-C4 64°; C2-C3-C4-C5 -174°; C3-C4-C5-C6 -167°; C4-C5-C6-C7 79° | 0.00 |
| 2 | H25-O1-C2-C3 73°; O1-C2-C3-C4 -58°; C2-C3-C4-C5 -168°; C3-C4-C5-C6 177°; C4-C5-C6-C7 -88° | 0.65 |
| 3 | H25-O1-C2-C3 72°; O1-C2-C3-C4 60°; C2-C3-C4-C5 179°; C3-C4-C5-C6 -90°; C4-C5-C6-C7 159°; hydrogen bond N22-H···O10 2.14 Å | 1.42 |
| 4 | H25-O1-C2-C3 70°; O1-C2-C3-C4 176°; C2-C3-C4-C5 178°; C3-C4-C5-C6 60°; C4-C5-C6-C7 176° | 3.80 |

**OC[C@@H](CCCc1cncnn1)n1nccc1Oc1ccccc1**

| conformer | shape | relative energy (kcal/mol) |
| --- | --- | --- |
| 1 | H25-O1-C2-C3 -54°; O1-C2-C3-C4 -53°; C2-C3-C4-C5 -176°; C3-C4-C5-C6 176°; C4-C5-C6-C7 -180°; hydrogen bond O1-H···N14 2.04 Å | 0.00 |
| 2 | H25-O1-C2-C3 71°; O1-C2-C3-C4 -173°; C2-C3-C4-C5 -172°; C3-C4-C5-C6 -142°; C4-C5-C6-C7 67° | 1.48 |
| 3 | H25-O1-C2-C3 -53°; O1-C2-C3-C4 -54°; C2-C3-C4-C5 179°; C3-C4-C5-C6 180°; C4-C5-C6-C7 179°; hydrogen bond O1-H···N14 2.03 Å | 1.95 |
| 4 | H25-O1-C2-C3 -56°; O1-C2-C3-C4 -52°; C2-C3-C4-C5 -59°; C3-C4-C5-C6 89°; C4-C5-C6-C7 62°; hydrogen bond O1-H···N14 1.99 Å | 2.22 |
| 5 | H25-O1-C2-C3 -60°; O1-C2-C3-C4 -49°; C2-C3-C4-C5 -57°; C3-C4-C5-C6 -175°; C4-C5-C6-C7 -177°; hydrogen bond O1-H···N14 2.06 Å | 3.65 |

**OC[C@@H](CCO[C@@H](F)c1nnsn1)c1ncco1**

| conformer | shape | relative energy (kcal/mol) |
| --- | --- | --- |
| 1 | H19-O1-C2-C3 -64°; O1-C2-C3-C4 -54°; C2-C3-C4-C5 -56°; C3-C4-C5-O6 -55°; C4-C5-O6-C7 177°; hydrogen bond O1-H···N15 2.15 Å | 0.00 |
| 2 | H19-O1-C2-C3 61°; O1-C2-C3-C4 71°; C2-C3-C4-C5 -57°; C3-C4-C5-O6 -54°; C4-C5-O6-C7 152°; hydrogen bond O1-H···N10 2.13 Å | 0.40 |
| 3 | H19-O1-C2-C3 -81°; O1-C2-C3-C4 55°; C2-C3-C4-C5 52°; C3-C4-C5-O6 -74°; C4-C5-O6-C7 177°; hydrogen bond O1-H···O6 2.09 Å | 0.82 |
| 4 | H19-O1-C2-C3 -56°; O1-C2-C3-C4 -58°; C2-C3-C4-C5 180°; C3-C4-C5-O6 56°; C4-C5-O6-C7 84°; hydrogen bond O1-H···N15 2.09 Å | 1.27 |
| 5 | H19-O1-C2-C3 75°; O1-C2-C3-C4 60°; C2-C3-C4-C5 -179°; C3-C4-C5-O6 -74°; C4-C5-O6-C7 154° | 1.78 |

**OC[C@@H](CCOc1nn[nH]n1)NCO[C@@H]1N[C@@H]2CCO[C@@H]2CS1**

| conformer | shape | relative energy (kcal/mol) |
| --- | --- | --- |
| 1 | H24-O1-C2-C3 -53°; O1-C2-C3-C4 -69°; C2-C3-C4-C5 -180°; C3-C4-C5-O6 -82°; C4-C5-O6-C7 163°; hydrogen bond O1-H···N12 2.29 Å | 0.00 |
| 2 | H24-O1-C2-C3 85°; O1-C2-C3-C4 161°; C2-C3-C4-C5 75°; C3-C4-C5-O6 -68°; C4-C5-O6-C7 135°; hydrogen bond O1-H···O14 1.97 Å | 0.43 |
| 3 | H24-O1-C2-C3 -44°; O1-C2-C3-C4 -58°; C2-C3-C4-C5 -68°; C3-C4-C5-O6 -51°; C4-C5-O6-C7 -56° | 1.28 |
| 4 | H24-O1-C2-C3 81°; O1-C2-C3-C4 -175°; C2-C3-C4-C5 -175°; C3-C4-C5-O6 178°; C4-C5-O6-C7 176°; hydrogen bond O1-H···O14 2.04 Å | 1.42 |
| 5 | H24-O1-C2-C3 -80°; O1-C2-C3-C4 68°; C2-C3-C4-C5 -143°; C3-C4-C5-O6 179°; C4-C5-O6-C7 79° | 4.99 |

**OC[C@@H](CCOc1nn[nH]n1)NCO[C@@H]1N[C@@H]2CCO[C@H]2CS1**

| conformer | shape | relative energy (kcal/mol) |
| --- | --- | --- |
| 1 | H24-O1-C2-C3 41°; O1-C2-C3-C4 180°; C2-C3-C4-C5 -168°; C3-C4-C5-O6 -157°; C4-C5-O6-C7 -72°; O14 on C15 equatorial; C18 on C17 equatorial; O20 on C21 equatorial; hydrogen bond O1-H···N12 2.20 Å | 0.00 |
| 2 | H24-O1-C2-C3 -49°; O1-C2-C3-C4 -58°; C2-C3-C4-C5 -53°; C3-C4-C5-O6 -47°; C4-C5-O6-C7 -72°; O14 on C15 equatorial; C18 on C17 equatorial; O20 on C21 equatorial | 0.55 |
| 3 | H24-O1-C2-C3 -68°; O1-C2-C3-C4 -57°; C2-C3-C4-C5 174°; C3-C4-C5-O6 45°; C4-C5-O6-C7 76°; O14 on C15 equatorial; C18 on C17 equatorial; O20 on C21 equatorial; hydrogen bond O1-H···O14 1.90 Å | 0.72 |
| 4 | H24-O1-C2-C3 -74°; O1-C2-C3-C4 -57°; C2-C3-C4-C5 -178°; C3-C4-C5-O6 -85°; C4-C5-O6-C7 120°; hydrogen bond O1-H···O14 1.91 Å; hydrogen bond N12-H···N8 2.29 Å | 0.95 |